Computed acidities (isolated molecules, 298.15 K, machine-learned potential, ±0.5 kcal/mol):

C=Cc1cc(C(C)C)c(S(C)(=O)=O)o1:

ion formed: atom, deprotonation enthalpy (kcal/mol)
C=Cc1cc(C(C)C)c(S([CH2-])(=O)=O)o1: C, 359.8

C=Cc1cc(NC(C)=O)[nH]n1:

C=Cc1cc([N-]C(C)=O)[nH]n1: N, 336.2
C=Cc1cc(NC(C)=O)[n-]n1: N, 341.7
C=Cc1cc(NC([CH2-])=O)[nH]n1: C, 357.6

O=C(OO)C1CCCC1O:

O=C(OO)[C-]1CCCC1O: C, 351.7
O=C(O[O-])C1CCCC1O: O, 352.1

C[Si](C)(C)C(O)Cc1ccc(F)cc1:

C[Si](C)(C)C([O-])Cc1ccc(F)cc1: O, 363.2

O=C(O)c1ccc(Br)cc1:

O=C([O-])c1ccc(Br)cc1: O, 335.2

N#CCNC(=O)CC(F)(F)F:

N#CC[N-]C(=O)CC(F)(F)F: N, 334.4
N#CCNC(=O)[CH-]C(F)(F)F: C, 346.7
N#C[CH-]NC(=O)CC(F)(F)F: C, 352.0

Cc1ccc(C2CCCC2=O)cc1:

Cc1ccc([C-]2CCCC2=O)cc1: C, 348.6
Cc1ccc(C2CC[CH-]C2=O)cc1: C, 362.1

CCNC(=O)NCC(=O)O:

CCNC(=O)NCC(=O)[O-]: O, 331.3
CC[N-]C(=O)NCC(=O)O: N, 339.8
CCNC(=O)[N-]CC(=O)O: N, 340.1
CCNC(=O)N[CH-]C(=O)O: C, 360.9

CC(=O)OCCCCN(C)C:

[CH2-]C(=O)OCCCCN(C)C: C, 370.5